Computed bond strengths (isolated molecules, 298.15 K, machine-learned potential, ±2 kJ/mol)

**O=CC(=O)C1CCC1**

bond	radicals formed	bond dissociation enthalpy (kJ/mol)
C-C	formyl radical ([CH]=O) + O=[C]C1CCC1	303.0
C-C	O=[C]C=O + [CH]1CCC1	353.9
C-H	O=[C]C(=O)C1CCC1 + hydrogen atom ([H])	368.6
C-H	O=CC(=O)[C]1CCC1 + hydrogen atom ([H])	370.5
C-H	O=CC(=O)C1[CH]CC1 + hydrogen atom ([H])	418.5
C-H	O=CC(=O)C1C[CH]C1 + hydrogen atom ([H])	419.0

**C#CCCC(C=O)CCl**

bond	radicals formed	bond dissociation enthalpy (kJ/mol)
C-C	C#CCC[CH]C=O + [CH2]Cl	328.4
C-C	C#C[CH2] + [CH2]C(C=O)CCl	332.3
C-C	C#CCC[CH]CCl + formyl radical ([CH]=O)	338.8
C-C	C#CC[CH2] + O=C[CH]CCl	343.9
C-Cl	C#CCCC([CH2])C=O + chlorine atom ([Cl])	352.9
C-H	C#CCC[C](C=O)CCl + hydrogen atom ([H])	368.1
C-H	C#C[CH]CC(C=O)CCl + hydrogen atom ([H])	371.8
C-H	C#CCCC([C]=O)CCl + hydrogen atom ([H])	374.1
C-H	C#CCCC([CH]Cl)C=O + hydrogen atom ([H])	408.0
C-H	C#CC[CH]C(C=O)CCl + hydrogen atom ([H])	420.3
C-C	[C]#C + [CH2]CC(C=O)CCl	525.9
C-H	[C]#CCCC(C=O)CCl + hydrogen atom ([H])	556.9

**COC(=O)N1CCOC(C)C1**

bond	radicals formed	bond dissociation enthalpy (kJ/mol)
C-O	methyl radical ([CH3]) + CC1CN(C([O])=O)CCO1	357.9
C-C	COC(=O)N1C[CH]OCC1 + methyl radical ([CH3])	377.0
C-H	COC(=O)N1[CH]COC(C)C1 + hydrogen atom ([H])	394.4
C-H	COC(=O)N1[CH]C(C)OCC1 + hydrogen atom ([H])	394.9
C-H	COC(=O)N1CCO[C](C)C1 + hydrogen atom ([H])	402.1
C-N	CO[C]=O + CC1C[N]CCO1	405.0
C-H	COC(=O)N1C[CH]OC(C)C1 + hydrogen atom ([H])	406.7
C-O	methoxy radical (C[O]) + CC1CN([C]=O)CCO1	410.7
C-H	[CH2]OC(=O)N1CCOC(C)C1 + hydrogen atom ([H])	415.1
C-H	[CH2]C1CN(C(=O)OC)CCO1 + hydrogen atom ([H])	431.2